Bridge cut from copper chloride, Cu17Cl17, computed

Root-mean-square spreads of the atoms along three axes (Å): as cut 6.0 × 3.0 × 1.1, relaxed 3.9 × 2.7 × 1.3

Energy released: 17.0 eV, ±2%